## Reaction enthalpies from bond strengths (computed, gas phase, 298.15 K, bond dissociation enthalpies in kJ/mol, machine-learned potential, ±2 kJ/mol)

CC(=O)OC(C)C1CO1 + hydrogen peroxide (OO) -> CC(=O)OC(CO)C1CO1 + water (O): ΔH -254 kJ/mol
  broken: C-H in CC(=O)OC(C)C1CO1 432, O-O in hydrogen peroxide (OO) 210
  formed: C-O in CC(=O)OC(CO)C1CO1 400, H-O in water (O) 496

CC(=O)OC(C)CC#N + hydrogen ([H][H]) -> acetonitrile (CC#N) + ethyl acetate (CCOC(C)=O): ΔH -32 kJ/mol
  broken: C-C in CC(=O)OC(C)CC#N 345, H-H in hydrogen ([H][H]) 435
  formed: C-H in acetonitrile (CC#N) 403, C-H in ethyl acetate (CCOC(C)=O) 409